**Electron affinities of radicals, computed (isolated molecules, 298.15 K, ±0.02 eV)**

radical,anion,electron affinity (eV)
C=CCCOB([O])O,C=CCCOB([O-])O,3.365
C=CCOB([O])O,C=CCOB([O-])O,3.362
CC#CCOB([O])O,CC#CCOB([O-])O,3.346